## Bonds broken and formed, calculated (gas phase, 298.15 K, bond dissociation enthalpies in kJ/mol, from a machine-learned potential, ±2 kJ/mol)

C#Cc1cncc(C=C)c1 + hydrogen ([H][H]) → 3-vinylpyridine (C=Cc1cccnc1) + acetylene (C#C)
Broken: C-C in C#Cc1cncc(C=C)c1 584.3, H-H in hydrogen ([H][H]) 435.4
Formed: C-H in 3-vinylpyridine (C=Cc1cccnc1) 472.9, C-H in acetylene (C#C) 557.2
ΔH = 1019.7 - 1030.1 = -10.4 kJ/mol

COCCc1cccc(N)c1 + hydrogen sulfide (S) → COCS + Cc1cccc(N)c1
Broken: C-C in COCCc1cccc(N)c1 313.2, S-H in hydrogen sulfide (S) 380.5
Formed: C-S in COCS 302.8, C-H in Cc1cccc(N)c1 374.8
ΔH = 693.7 - 677.6 = 16.1 kJ/mol

COC(=O)c1ccc2c(C(=O)O)c[nH]c2c1 + hydrogen sulfide (S) → COC(=O)c1ccc2c(S)c[nH]c2c1 + formic acid (O=CO)
Broken: C-C in COC(=O)c1ccc2c(C(=O)O)c[nH]c2c1 487.6, S-H in hydrogen sulfide (S) 380.5
Formed: C-S in COC(=O)c1ccc2c(S)c[nH]c2c1 399.2, C-H in formic acid (O=CO) 411.6
ΔH = 868.1 - 810.8 = 57.3 kJ/mol

COC(O)CC(C)=O + hydrogen bromide (Br) → CC(=O)CBr + COCO
Broken: C-C in COC(O)CC(C)=O 358.2, Br-H in hydrogen bromide (Br) 364.7
Formed: C-Br in CC(=O)CBr 261.6, C-H in COCO 402.5
ΔH = 722.9 - 664.1 = 58.8 kJ/mol